Conformers (calculated, gas phase, atoms numbered as in the SMILES, hydrogens last, machine-learned potential, ±0.1 kcal/mol)

Cc1snnc1N(C)[C@H]1C[C@H]2[C@@H](C1)C2(O)O

conformer: shape | ΔE (kcal/mol)
- 1: N5-C6-N7-C8 97°; C6-N7-C9-C10 -172°; C12-C14-O15-H30 -77°; C12-C14-O16-H31 -151° | 0.00
- 2: N5-C6-N7-C8 -67°; C6-N7-C9-C10 53°; C12-C14-O15-H30 -81°; C12-C14-O16-H31 -150° | 0.43
- 3: N5-C6-N7-C8 -47°; C6-N7-C9-C10 -64°; C12-C14-O15-H30 -81°; C12-C14-O16-H31 -149° | 0.48
- 4: N5-C6-N7-C8 -47°; C6-N7-C9-C10 -64°; C12-C14-O15-H30 81°; C12-C14-O16-H31 154° | 0.50

Cc1snnc1NC(=O)[C@H](C)S(N)(=O)=O

- 1: N5-C6-N7-C8 124°; C6-N7-C8-O9 10°; N7-C8-C10-C11 177°; C8-C10-S12-N13 52°; C10-S12-N13-H24 118°; hydrogen bond N7-H···O14 1.99 Å | 0.00
- 2: N5-C6-N7-C8 131°; C6-N7-C8-O9 6°; N7-C8-C10-C11 82°; C8-C10-S12-N13 -53°; C10-S12-N13-H24 118°; hydrogen bond N7-H···O15 2.07 Å | 0.99
- 3: N5-C6-N7-C8 130°; C6-N7-C8-O9 3°; N7-C8-C10-C11 78°; C8-C10-S12-N13 -174°; C10-S12-N13-H24 -117°; hydrogen bond N7-H···O15 2.14 Å | 1.11
- 4: N5-C6-N7-C8 126°; C6-N7-C8-O9 16°; N7-C8-C10-C11 -167°; C8-C10-S12-N13 -65°; C10-S12-N13-H24 115° | 1.82
- 5: N5-C6-N7-C8 -174°; C6-N7-C8-O9 -3°; N7-C8-C10-C11 75°; C8-C10-S12-N13 -174°; C10-S12-N13-H24 116°; hydrogen bond N7-H···O14 2.10 Å | 3.99

Cc1snnc1NC(=O)CB(O)O

- 1: N5-C6-N7-C8 129°; C6-N7-C8-O9 9°; N7-C8-C10-B11 -142°; C8-C10-B11-O12 158°; C10-B11-O12-H20 177°; hydrogen bond O13-H···O9 1.89 Å | 0.00
- 2: N5-C6-N7-C8 -131°; C6-N7-C8-O9 -9°; N7-C8-C10-B11 -140°; C8-C10-B11-O12 157°; C10-B11-O12-H20 -3°; hydrogen bond O13-H···O9 1.91 Å | 3.52
- 3: N5-C6-N7-C8 -47°; C6-N7-C8-O9 -176°; N7-C8-C10-B11 96°; C8-C10-B11-O12 94°; C10-B11-O12-H20 -4°; hydrogen bond O13-H···N5 1.96 Å | 5.56
- 4: N5-C6-N7-C8 131°; C6-N7-C8-O9 4°; N7-C8-C10-B11 -96°; C8-C10-B11-O12 -169°; C10-B11-O12-H20 -179° | 7.52

Cc1snnc1SCC(=O)O

- 1: N5-C6-S7-C8 -31°; C6-S7-C8-C9 90°; S7-C8-C9-O10 110°; C8-C9-O11-H17 3°; hydrogen bond O11-H···N5 1.83 Å | 0.00
- 2: N5-C6-S7-C8 -62°; C6-S7-C8-C9 -70°; S7-C8-C9-O10 3°; C8-C9-O11-H17 -179° | 0.25

Cl/C(=C/N1CNCCC[C@H]2CCCC[C@H]21)n1cnnn1

- 1: C2-C3-N4-C5 -28°; Cl1-C2-N16-C17 94°; C9 on C10 axial; N4 on C15 equatorial; hydrogen bond N6-H···N20 2.21 Å | 0.00
- 2: C2-C3-N4-C5 165°; Cl1-C2-N16-C17 -73°; C9 on C10 axial; N4 on C15 equatorial | 0.47
- 3: C2-C3-N4-C5 -5°; Cl1-C2-N16-C17 -63°; C9 on C10 axial; N4 on C15 equatorial | 1.07
- 4: C2-C3-N4-C5 -12°; Cl1-C2-N16-C17 -77°; C9 on C10 axial; N4 on C15 equatorial | 2.20

Cl/C(=C\N1CNCCC[C@H]2CCCC[C@H]21)n1cnnn1

- 1: C2-C3-N4-C5 2°; Cl1-C2-N16-C17 -77°; C9 on C10 axial; N4 on C15 equatorial | 0.00
- 2: C2-C3-N4-C5 -38°; Cl1-C2-N16-C17 -46°; C9 on C10 axial; N4 on C15 equatorial | 1.00
- 3: C2-C3-N4-C5 22°; Cl1-C2-N16-C17 46° | 1.41
- 4: C2-C3-N4-C5 -16°; Cl1-C2-N16-C17 -55°; C9 on C10 axial; N4 on C15 equatorial | 1.92
- 5: C2-C3-N4-C5 1°; Cl1-C2-N16-C17 -49° | 1.93